# Calculated bonds broken and formed (isolated molecules, 298.15 K, bond dissociation enthalpies in kcal/mol, ±0.6 kcal/mol)

CC(=O)CC(=O)Nc1cccc(Br)c1 + hydrogen ([H][H]) -> Nc1cccc(Br)c1 + CC(=O)CC=O
Broken: N-C in CC(=O)CC(=O)Nc1cccc(Br)c1 87.0, H-H in hydrogen ([H][H]) 104.1
Formed: N-H in Nc1cccc(Br)c1 91.8, C-H in CC(=O)CC=O 89.0
ΔH = 191.1 - 180.8 = 10.3 kcal/mol